**Calculated proton affinities (gas phase, 298.15 K, from a machine-learned potential, ±0.5 kcal/mol)**

OCCCC(=S)OCCF:

ion formed: atom; proton affinity (kcal/mol)
OCCCC(=[SH+])OCCF: S; 208.6
[OH2+]CCCC(=S)OCCF: O; 204.1

OCCCC(=S)OCOC(F)(F)F:

OCCCC(=[SH+])OCOC(F)(F)F: S; 202.8
[OH2+]CCCC(=S)OCOC(F)(F)F: O; 202.1

OCCCC(=S)OCOc1ccccc1:

OCCCC(=[SH+])OCOc1ccccc1: S; 212.6
[OH2+]CCCC(=S)OCOc1ccccc1: O; 203.4
OCCCC(=S)OC[OH+]c1ccccc1: O; 202.3

OCCCOC(=S)CF:

OCCCOC(=[SH+])CF: S; 205.8
[OH2+]CCCOC(=S)CF: O; 199.8
OCCC[OH+]C(=S)CF: O; 189.8

OCCOC(=S)CBr:

OCCOC(=[SH+])CBr: S; 202.4
[OH2+]CCOC(=S)CBr: O; 190.3
OCC[OH+]C(=S)CBr: O; 183.7

S=C(CC1CC1)OCC1CCC1:

[SH+]=C(CC1CC1)OCC1CCC1: S; 210.3
S=C(CC1CC1)[OH+]CC1CCC1: O; 188.8

S=C(CCCl)OCBr:

[SH+]=C(CCCl)OCBr: S; 197.2
S=C(CCCl)[OH+]CBr: O; 176.6

S=C(COc1ccccc1)OCBr:

[SH+]=C(COc1ccccc1)OCBr: S; 199.0
S=C(C[OH+]c1ccccc1)OCBr: O; 197.3
S=C(COc1ccccc1)[OH+]CBr: O; 179.5

S=C(CS)OCc1ccncc1:

S=C(CS)OCc1cc[nH+]cc1: N; 227.0
SCC(=[SH+])OCc1ccncc1: S; 200.9
S=C(C[SH2+])OCc1ccncc1: S; 188.2
S=C(CS)[OH+]Cc1ccncc1: O; 175.9

S=C(Cc1ccc(Cl)cc1)OCCl:

[SH+]=C(Cc1ccc(Cl)cc1)OCCl: S; 202.1
S=C(Cc1ccc(Cl)cc1)[OH+]CCl: O; 171.4

S=C(Cc1ccc(Cl)cc1)OCc1ccco1:

[SH+]=C(Cc1ccc(Cl)cc1)OCc1ccco1: S; 209.0
S=C(Cc1ccc(Cl)cc1)[OH+]Cc1ccco1: O; 188.3